Torsional profiles, computed (isolated molecules, the rest relaxed at each angle, atoms numbered as in the SMILES, hydrogens last, from a machine-learned potential, ±0.1 kcal/mol)

c1csc(-c2cnco2)c1:

S3-C4-C5-C6 angle (degrees),relative energy (kcal/mol)
-150,0.5
-120,1.6
-90,2.7
-60,1.9
-30,0.5
0,0.0
30,0.5
60,1.9
90,2.7
120,1.6
150,0.5
180,0.3

CC(C)(C)c1cccc(CCl)c1:

C8-C9-C10-Cl11 angle (degrees),relative energy (kcal/mol)
-150,0.7
-120,0.2
-90,0.0
-60,0.3
-30,1.0
0,1.4
30,1.0
60,0.3
90,0.0
120,0.2
150,0.7
180,1.0

C(=C/c1cccs1)/c1ccccc1:

C1-C2-C3-C4 angle (degrees),relative energy (kcal/mol)
-150,0.5
-120,1.1
-90,1.8
-60,0.9
-30,0.4
0,0.9
30,0.4
60,0.9
90,1.8
120,1.1
150,0.5
180,0.0

C=CC[C@@H](F)Cl:

C2-C3-C4-F5 angle (degrees),relative energy (kcal/mol)
-150,3.4
-120,5.4
-90,2.8
-60,0.8
-30,2.9
0,5.2
30,2.4
60,0.0
90,1.9
120,3.8
150,1.6
180,0.7

NC(=O)[C@@H]1CCC=C[C@@H]1Cl:

N1-C2-C4-C5 angle (degrees),relative energy (kcal/mol)
-150,2.1
-120,4.3
-90,5.5
-60,3.9
-30,1.6
0,0.1
30,0.3
60,1.2
90,1.5
120,0.9
150,0.7
180,1.1